## Heats of reaction, calculated (isolated molecules, 298.15 K, machine-learned potential, ±4 kJ/mol)

reaction: reaction enthalpy (kJ/mol), Gibbs energy of reaction (kJ/mol)
O=C(CCc1ccccc1)OP(=O)(O)O + ClCl (chlorine) → O=C(OP(=O)(O)O)C(Cl)Cc1ccccc1 + Cl (hydrogen chloride): -99.6, -101.4
O=C(CCc1ccccc1)OP(=O)(O)O + ClCl (chlorine) → O=C(CCc1ccc(Cl)cc1)OP(=O)(O)O + Cl (hydrogen chloride): -113.0, -117.2
O=C(CCc1ccccc1)OP(=O)(O)O + O (water) → O=C(O)CCc1ccccc1 + O=P(O)(O)O (phosphoric acid): -7.3, -20.5
O=C(CCc1ccccc1)OP(=O)(O)O + ClCl (chlorine) → O=C(CCc1ccccc1Cl)OP(=O)(O)O + Cl (hydrogen chloride): -121.8, -122.2